Calculated positions (Å), a relaxed molecule. Atoms in the order of the SMILES, hydrogens last

C[Si](C)(C)[C@@H]1N[C@H]1c1ccncc1

29
C[Si](C)(C)[C@@H]1N[C@H]1c1ccncc1
C -2.191 1.250 1.751
Si -2.074 0.255 0.172
C -2.170 1.378 -1.314
C -3.442 -1.012 0.128
C -0.429 -0.634 0.150
N 0.246 -1.076 1.396
C 0.822 0.031 0.633
C 2.114 -0.224 -0.045
C 2.594 -1.516 -0.242
C 3.796 -1.688 -0.913
N 4.540 -0.684 -1.392
C 4.072 0.549 -1.193
C 2.881 0.829 -0.533
H -1.372 1.962 1.859
H -2.207 0.610 2.635
H -3.120 1.823 1.754
H -3.139 1.874 -1.371
H -2.028 0.817 -2.240
H -1.400 2.149 -1.272
H -3.376 -1.632 -0.768
H -3.386 -1.674 0.993
H -4.423 -0.536 0.131
H -0.261 -1.346 -0.654
H -0.243 -0.699 2.202
H 0.717 1.028 1.045
H 2.043 -2.363 0.142
H 4.190 -2.684 -1.074
H 4.683 1.357 -1.576
H 2.561 1.855 -0.402